Computed reaction enthalpies from bond strengths (isolated molecules, 298.15 K, bond dissociation enthalpies in kJ/mol, from a machine-learned potential, ±2 kJ/mol)

CP(C)C(Cl)COC(F)(F)F + hydrogen, [H][H] -> fluoroform, FC(F)F + CP(C)C(Cl)CO: ΔH -23.2 kJ/mol
  broken: C-O in CP(C)C(Cl)COC(F)(F)F 437.4, H-H in hydrogen, [H][H] 435.4
  formed: C-H in fluoroform, FC(F)F 446.1, O-H in CP(C)C(Cl)CO 449.9

C=Cc1cncc(SC)c1 + hydrogen fluoride, F -> CSc1cncc(F)c1 + ethylene, C=C: ΔH 70.0 kJ/mol
  broken: C-C in C=Cc1cncc(SC)c1 486.0, F-H in hydrogen fluoride, F 570.3
  formed: C-F in CSc1cncc(F)c1 524.2, C-H in ethylene, C=C 462.1

CC(=O)OC1CCN(O)C(=O)C1 + ammonia, N -> CC(=O)OC1CCN(N)C(=O)C1 + water, O: ΔH -63.6 kJ/mol
  broken: N-O in CC(=O)OC1CCN(O)C(=O)C1 301.3, N-H in ammonia, N 448.6
  formed: N-N in CC(=O)OC1CCN(N)C(=O)C1 317.1, O-H in water, O 496.4

methylcyclobutane, CC1CCC1 + bromine, BrBr -> hydrogen bromide, Br + CC1CCC1Br: ΔH -62.5 kJ/mol
  broken: H-C in methylcyclobutane, CC1CCC1 420.2, Br-Br in bromine, BrBr 192.5
  formed: H-Br in hydrogen bromide, Br 364.7, C-Br in CC1CCC1Br 310.5

Fc1ccccc1C(F)(F)F + hydrogen, [H][H] -> fluorobenzene, Fc1ccccc1 + fluoroform, FC(F)F: ΔH -31.2 kJ/mol
  broken: C-C in Fc1ccccc1C(F)(F)F 461.4, H-H in hydrogen, [H][H] 435.4
  formed: C-H in fluorobenzene, Fc1ccccc1 481.9, C-H in fluoroform, FC(F)F 446.1